**Effects of one substituent (computed, isolated molecules, 298.15 K, from a machine-learned potential, ±0.5 kcal/mol)**

Bond dissociation enthalpy:

| substituent | molecule | product | bond dissociation enthalpy (kcal/mol) |
| --- | --- | --- | --- |
| acetoxy | CSCNC(=O)OCOC(C)=O | CSCNC([O])=O + [CH2]OC(C)=O | 91.1 |
| isopropyl | CSCNC(=O)OCC(C)C | CSCNC([O])=O + [CH2]C(C)C | 90.9 |
| acetamido | CSCNC(=O)OCNC(C)=O | CSCNC([O])=O + [CH2]NC(C)=O | 87.8 |
| hydroxymethyl | CSCNC(=O)OCCO | CSCNC([O])=O + [CH2]CO | 91.7 |
| aminomethyl | CSCNC(=O)OCCN | CSCNC([O])=O + [CH2]CN | 90.7 |

| substituent | molecule | product | bond dissociation enthalpy (kcal/mol) |
| --- | --- | --- | --- |
| cyclopropyl | NC(CC1CC1)CC(F)(F)F | N[CH]CC(F)(F)F + [CH2]C1CC1 | 79.7 |
| benzyl | NC(CCc1ccccc1)CC(F)(F)F | N[CH]CC(F)(F)F + [CH2]Cc1ccccc1 | 82.6 |
| aminomethyl | NCCC(N)CC(F)(F)F | [CH2]CN + N[CH]CC(F)(F)F | 82.0 |
| trifluoromethyl | NC(CC(F)(F)F)CC(F)(F)F | N[CH]CC(F)(F)F + [CH2]C(F)(F)F | 83.8 |
| hydroxy | NC(CO)CC(F)(F)F | N[CH]CC(F)(F)F + [CH2]O | 81.1 |

Loss of water:

| substituent | molecule | product | reaction enthalpy (kcal/mol) |
| --- | --- | --- | --- |
| methoxymethyl | COCC(CN)CO | C=C(CN)COC + O | 10.1 |
| dihydroxyboryl | NCC(CO)B(O)O | C=C(CN)B(O)O + O | 10.5 |
| chloro | NCC(Cl)CO | C=C(Cl)CN + O | 10.1 |
| acetoxy | CC(=O)OC(CN)CO | C=C(CN)OC(C)=O + O | 11.5 |
| 4-nitrophenyl | NCC(CO)c1ccc([N+](=O)[O-])cc1 | C=C(CN)c1ccc([N+](=O)[O-])cc1 + O | 8.5 |